Calculated enthalpies of isomers of C10H10F3NO (gas phase, 298.15 K, ±3 kJ/mol)

isomer	relative enthalpy (kJ/mol)
COc1ccc(/C=N/CC(F)(F)F)cc1	0
N/C=C\OCc1ccc(C(F)(F)F)cc1	15